## Bond strengths of C=CC(=O)OCCCl, computed (isolated molecules, 298.15 K, ±0.5 kcal/mol)

{"bond": "C-Cl", "radicals_formed": "[CH2]COC(=O)C=C + [Cl]", "bond_dissociation_enthalpy_kcal_per_mol": 84.6}
{"bond": "C-C", "radicals_formed": "[CH2]OC(=O)C=C + [CH2]Cl", "bond_dissociation_enthalpy_kcal_per_mol": 87.1}
{"bond": "C-O", "radicals_formed": "C=CC([O])=O + [CH2]CCl", "bond_dissociation_enthalpy_kcal_per_mol": 88.5}
{"bond": "C-H", "radicals_formed": "C=CC(=O)O[CH]CCl + [H]", "bond_dissociation_enthalpy_kcal_per_mol": 96.2}
{"bond": "C-H", "radicals_formed": "C=CC(=O)OC[CH]Cl + [H]", "bond_dissociation_enthalpy_kcal_per_mol": 97.5}
{"bond": "C-O", "radicals_formed": "C=C[C]=O + [O]CCCl", "bond_dissociation_enthalpy_kcal_per_mol": 99.3}
{"bond": "C-C", "radicals_formed": "[CH]=C + O=[C]OCCCl", "bond_dissociation_enthalpy_kcal_per_mol": 105.4}
{"bond": "C-H", "radicals_formed": "[CH]=CC(=O)OCCCl + [H]", "bond_dissociation_enthalpy_kcal_per_mol": 112.3}
{"bond": "C-H", "radicals_formed": "C=[C]C(=O)OCCCl + [H]", "bond_dissociation_enthalpy_kcal_per_mol": 112.5}